**Tautomeric equilibria, calculated (isolated molecules, 298.15 K, ±0.6 kcal/mol)**

{"tautomer_a": "CC(=O)Nc1ccc2cc[nH]c2c1", "tautomer_b": "C=C(O)Nc1ccc2cc[nH]c2c1", "delta_h_a_to_b_kcal_per_mol": 25.0, "delta_g_a_to_b_kcal_per_mol": 25.6}
{"tautomer_a": "CC(=O)Nc1ccc2cc[nH]c2c1", "tautomer_b": "CC(O)=Nc1ccc2cc[nH]c2c1", "delta_h_a_to_b_kcal_per_mol": 11.2, "delta_g_a_to_b_kcal_per_mol": 11.7}